# Computed enthalpies of homolysis (gas phase, 298.15 K, some bonds left out, from a machine-learned potential, ±2 kJ/mol)

## NCC1OC1C1CO1

bond: radicals formed | enthalpy of homolysis (kJ/mol)
C-N: amino radical, [NH2] + [CH2]C1OC1C1CO1 | 354
C-C: [CH2]N + [CH]1OC1C1CO1 | 379
C-C: NCC1[CH]O1 + [CH]1CO1 | 427
N-H: [NH]CC1OC1C1CO1 + hydrogen atom, [H] | 425
C-H: N[CH]C1OC1C1CO1 + hydrogen atom, [H] | 371
C-H: NC[C]1OC1C1CO1 + hydrogen atom, [H] | 435
C-H: NCC1O[C]1C1CO1 + hydrogen atom, [H] | 430
C-H: NCC1OC1[C]1CO1 + hydrogen atom, [H] | 435
C-H: NCC1OC1C1[CH]O1 + hydrogen atom, [H] | 439

## Nc1ccc(C2OC2c2ccncc2)cc1

C-N: amino radical, [NH2] + [c]1ccc(C2OC2c2ccncc2)cc1 | 438
C-C: Nc1cc[c]cc1 + [CH]1OC1c1ccncc1 | 467
C-C: Nc1ccc(C2[CH]O2)cc1 + [c]1ccncc1 | 458
N-H: [NH]c1ccc(C2OC2c2ccncc2)cc1 + hydrogen atom, [H] | 380
C-H: Nc1[c]cc(C2OC2c2ccncc2)cc1 + hydrogen atom, [H] | 474
C-H: Nc1c[c]c(C2OC2c2ccncc2)cc1 + hydrogen atom, [H] | 473
C-H: Nc1ccc([C]2OC2c2ccncc2)cc1 + hydrogen atom, [H] | 405
C-H: Nc1ccc(C2O[C]2c2ccncc2)cc1 + hydrogen atom, [H] | 400
C-H: Nc1ccc(C2OC2c2[c]cncc2)cc1 + hydrogen atom, [H] | 475
C-H: Nc1ccc(C2OC2c2c[c]ncc2)cc1 + hydrogen atom, [H] | 449

## O=C(O)C1OC1C(F)F

C-O: O=[C]C1OC1C(F)F + hydroxyl radical, [OH] | 459
C-C: O=[C]O + FC(F)C1[CH]O1 | 395
C-C: O=C(O)C1[CH]O1 + F[CH]F | 409
C-F: O=C(O)C1OC1[CH]F + fluorine atom, [F] | 491
O-H: [O]C(=O)C1OC1C(F)F + hydrogen atom, [H] | 466
C-H: O=C(O)[C]1OC1C(F)F + hydrogen atom, [H] | 430
C-H: O=C(O)C1O[C]1C(F)F + hydrogen atom, [H] | 439
C-H: O=C(O)C1OC1[C](F)F + hydrogen atom, [H] | 422

## O=C(O)CC1OC1Br

C-O: O=[C]CC1OC1Br + hydroxyl radical, [OH] | 460
C-C: O=[C]O + [CH2]C1OC1Br | 373
C-C: [CH2]C(=O)O + BrC1[CH]O1 | 386
C-Br: O=C(O)CC1[CH]O1 + bromine atom, [Br] | 311
O-H: [O]C(=O)CC1OC1Br + hydrogen atom, [H] | 465
C-H: O=C(O)[CH]C1OC1Br + hydrogen atom, [H] | 391
C-H: O=C(O)C[C]1OC1Br + hydrogen atom, [H] | 433
C-H: O=C(O)CC1O[C]1Br + hydrogen atom, [H] | 424

## O=C(O)CC1OC1C1CO1

C-O: O=[C]CC1OC1C1CO1 + hydroxyl radical, [OH] | 461
C-C: O=[C]O + [CH2]C1OC1C1CO1 | 377
C-C: [CH2]C(=O)O + [CH]1OC1C1CO1 | 387
C-C: O=C(O)CC1[CH]O1 + [CH]1CO1 | 426
O-H: [O]C(=O)CC1OC1C1CO1 + hydrogen atom, [H] | 462
C-H: O=C(O)[CH]C1OC1C1CO1 + hydrogen atom, [H] | 390
C-H: O=C(O)C[C]1OC1C1CO1 + hydrogen atom, [H] | 430
C-H: O=C(O)CC1O[C]1C1CO1 + hydrogen atom, [H] | 423
C-H: O=C(O)CC1OC1[C]1CO1 + hydrogen atom, [H] | 429
C-H: O=C(O)CC1OC1C1[CH]O1 + hydrogen atom, [H] | 438

## O=C(O)CC1OC1Cl

C-O: O=[C]CC1OC1Cl + hydroxyl radical, [OH] | 460
C-C: O=[C]O + [CH2]C1OC1Cl | 374
C-C: [CH2]C(=O)O + ClC1[CH]O1 | 386
C-Cl: O=C(O)CC1[CH]O1 + chlorine atom, [Cl] | 374
O-H: [O]C(=O)CC1OC1Cl + hydrogen atom, [H] | 465
C-H: O=C(O)[CH]C1OC1Cl + hydrogen atom, [H] | 391
C-H: O=C(O)C[C]1OC1Cl + hydrogen atom, [H] | 434
C-H: O=C(O)CC1O[C]1Cl + hydrogen atom, [H] | 428

## O=CC1OC1OC(F)(F)F

C-C: formyl radical, [CH]=O + FC(F)(F)OC1[CH]O1 | 363
C-O: O=CC1[CH]O1 + [O]C(F)(F)F | 434
C-F: O=CC1OC1O[C](F)F + fluorine atom, [F] | 536
C-H: O=[C]C1OC1OC(F)(F)F + hydrogen atom, [H] | 384
C-H: O=C[C]1OC1OC(F)(F)F + hydrogen atom, [H] | 411
C-H: O=CC1O[C]1OC(F)(F)F + hydrogen atom, [H] | 439

## OB(O)C1OC1C1CO1

B-O: hydroxyl radical, [OH] + O[B]C1OC1C1CO1 | 632
C-B: O[B]O + [CH]1OC1C1CO1 | 461
C-C: OB(O)C1[CH]O1 + [CH]1CO1 | 425
O-H: [O]B(O)C1OC1C1CO1 + hydrogen atom, [H] | 488
C-H: OB(O)[C]1OC1C1CO1 + hydrogen atom, [H] | 405
C-H: OB(O)C1O[C]1C1CO1 + hydrogen atom, [H] | 417
C-H: OB(O)C1OC1[C]1CO1 + hydrogen atom, [H] | 432
C-H: OB(O)C1OC1C1[CH]O1 + hydrogen atom, [H] | 435